Distorted molecules, computed positions (Å) and forces (eV/Å, ±0.009). Atoms in the order of the SMILES, hydrogens last

NC[C@@H]1CCC=C1CC(=O)O

Energy above the relaxed shape: 0.25 eV

atom x y z Fx Fy Fz
N1 -2.39 0.18 0.57 0.54 0.35 0.78
C2 -1.22 -0.56 1.16 -2.27 -3.15 -4.64
C3 -0.15 -0.76 0.05 0.07 0.35 0.82
C4 0.83 -1.89 0.41 0.02 0.00 -0.02
C5 2.19 -1.45 -0.13 0.03 0.02 -0.01
C6 2.05 0.04 -0.20 -0.04 -0.01 0.01
C7 0.77 0.44 -0.11 0.14 -0.07 -0.11
C8 0.31 1.86 -0.20 -0.03 0.02 0.00
C9 -0.39 2.14 -1.52 -0.01 0.00 0.02
O10 0.15 2.70 -2.44 0.01 0.00 0.00
O11 -1.66 1.72 -1.60 0.01 0.01 -0.02
H12 -2.97 0.50 1.32 -0.14 0.08 -0.09
H13 -2.97 -0.43 0.00 0.20 -0.24 0.11
H14 -1.56 -1.59 1.44 0.40 0.84 0.23
H15 -0.85 -0.07 1.96 1.24 1.79 2.72
H16 -0.63 -0.97 -0.92 -0.21 0.04 0.21
H17 0.88 -1.95 1.50 0.01 -0.01 -0.02
H18 0.50 -2.86 0.04 0.00 -0.01 0.01
H19 2.37 -1.86 -1.13 0.00 -0.01 0.00
H20 3.02 -1.78 0.50 0.01 0.00 0.00
H21 2.88 0.72 -0.35 0.03 0.02 0.00
H22 1.17 2.53 -0.14 0.01 0.00 0.00
H23 -0.37 2.10 0.62 0.01 0.00 -0.01
H24 -1.93 1.28 -0.76 -0.01 -0.02 0.02

N#Cc1ccc(CN=C=N)cc1

Energy above the relaxed shape: 1.14 eV

atom x y z Fx Fy Fz
N1 3.06 -2.50 2.57 0.00 -0.01 0.00
C2 2.37 -1.78 1.98 0.00 0.00 0.01
C3 1.52 -0.88 1.26 0.03 0.00 -0.01
C4 2.01 -0.20 0.14 -0.03 -0.01 0.00
C5 1.18 0.67 -0.56 0.05 -0.04 0.02
C6 -0.13 0.87 -0.15 0.01 0.11 0.03
C7 -1.04 1.78 -0.93 -0.01 -0.60 0.06
N8 -2.05 1.08 -1.72 -1.60 -5.43 -0.51
C9 -2.30 -0.24 -1.69 5.84 18.67 0.35
N10 -2.69 -1.27 -1.63 -3.94 -12.10 -0.12
C11 -0.62 0.19 0.96 0.05 -0.02 -0.01
C12 0.20 -0.69 1.67 -0.04 -0.02 0.02
H13 3.04 -0.36 -0.17 0.01 0.00 0.00
H14 1.57 1.19 -1.42 -0.01 0.01 0.01
H15 -1.57 2.45 -0.26 -0.01 0.01 0.04
H16 -0.46 2.40 -1.61 0.02 -0.01 -0.02
H17 -2.28 -1.95 -2.26 -0.36 -0.59 0.16
H18 -1.64 0.33 1.28 -0.02 0.02 0.01
H19 -0.18 -1.22 2.53 0.01 0.01 0.00